Conformers (computed, isolated molecules, atoms numbered as in the SMILES, hydrogens last, machine-learned potential, ±0.004 eV)

**C[Si@@](CNN)(c1ccccc1)[C@@](Br)(S(C)(=O)=O)S(N)(=O)=O**

conformer,shape,relative energy (eV)
1,C1-Si2-C3-N4 176°; Si2-C3-N4-N5 174°; C3-N4-N5-H28 -82°; C1-Si2-C6-C7 34°; C1-Si2-C12-Br13 -38°; hydrogen bond N4-H···O21 2.18 Å,0.000
2,C1-Si2-C3-N4 176°; Si2-C3-N4-N5 -165°; C3-N4-N5-H28 161°; C1-Si2-C6-C7 46°; C1-Si2-C12-Br13 49°; hydrogen bond N4-H···O17 2.03 Å; hydrogen bond N19-H···O16 2.07 Å,0.006
3,C1-Si2-C3-N4 -61°; Si2-C3-N4-N5 161°; C3-N4-N5-H28 -36°; C1-Si2-C6-C7 22°; C1-Si2-C12-Br13 -166°,0.044
4,C1-Si2-C3-N4 -38°; Si2-C3-N4-N5 176°; C3-N4-N5-H28 -157°; C1-Si2-C6-C7 -177°; C1-Si2-C12-Br13 156°; hydrogen bond N4-H···O21 2.10 Å; hydrogen bond N19-H···O16 2.05 Å,0.106
5,C1-Si2-C3-N4 -170°; Si2-C3-N4-N5 -178°; C3-N4-N5-H28 64°; C1-Si2-C6-C7 24°; C1-Si2-C12-Br13 174°; hydrogen bond N19-H···O16 2.07 Å,0.207

**C[Si@@](CNN)(c1ccccc1)[C@](Br)(S(C)(=O)=O)S(N)(=O)=O**

conformer,shape,relative energy (eV)
1,C1-Si2-C3-N4 73°; Si2-C3-N4-N5 -171°; C3-N4-N5-H28 -81°; C1-Si2-C6-C7 -172°; C1-Si2-C12-Br13 70°; hydrogen bond N19-H···O16 2.08 Å,0.000
2,C1-Si2-C3-N4 66°; Si2-C3-N4-N5 -169°; C3-N4-N5-H28 162°; C1-Si2-C6-C7 29°; C1-Si2-C12-Br13 -43°; hydrogen bond N19-H···O17 2.08 Å,0.038
3,C1-Si2-C3-N4 83°; Si2-C3-N4-N5 -40°; C3-N4-N5-H28 99°; C1-Si2-C6-C7 -158°; C1-Si2-C12-Br13 -160°; hydrogen bond N19-H···O17 2.10 Å,0.082
4,C1-Si2-C3-N4 64°; Si2-C3-N4-N5 -174°; C3-N4-N5-H28 -81°; C1-Si2-C6-C7 21°; C1-Si2-C12-Br13 -80°; hydrogen bond N19-H···O17 2.21 Å,0.098
5,C1-Si2-C3-N4 46°; Si2-C3-N4-N5 63°; C3-N4-N5-H28 153°; C1-Si2-C6-C7 34°; C1-Si2-C12-Br13 -47°; hydrogen bond N19-H···O17 2.09 Å,0.127

**C=Cc1ccc2c(S(C)(=O)=O)c[nH]c2c1**

conformer,shape,relative energy (eV)
1,C1-C2-C3-C4 0°; C6-C7-S8-C9 -76°,0.000
2,C1-C2-C3-C4 166°; C6-C7-S8-C9 77°,0.015

**CN[C@@H]1CCc2cc(Oc3cnn[nH]3)ccc2C1**

conformer,shape,relative energy (eV)
1,C1-N2-C3-C4 -170°; C7-C8-O9-C10 70°; C8-O9-C10-C11 7°,0.000
2,C1-N2-C3-C4 -76°; C7-C8-O9-C10 119°; C8-O9-C10-C11 -10°,0.002
3,C1-N2-C3-C4 -67°; C7-C8-O9-C10 -113°; C8-O9-C10-C11 8°,0.024
4,C1-N2-C3-C4 -69°; C7-C8-O9-C10 108°; C8-O9-C10-C11 -6°,0.028
5,C1-N2-C3-C4 -177°; C7-C8-O9-C10 69°; C8-O9-C10-C11 8°,0.035

**C/C(=C/O)OC(F)(F)F**

conformer,shape,relative energy (eV)
1,C2-C3-O4-H14 -1°; C1-C2-O5-C6 60°; C2-O5-C6-F7 165°,0.000
2,C2-C3-O4-H14 -179°; C1-C2-O5-C6 62°; C2-O5-C6-F7 45°,0.169
3,C2-C3-O4-H14 -178°; C1-C2-O5-C6 -179°; C2-O5-C6-F7 180°,0.273

**C/C(=C\O)OC(F)(F)F**

conformer,shape,relative energy (eV)
1,C2-C3-O4-H14 177°; C1-C2-O5-C6 95°; C2-O5-C6-F7 -173°,0.000
2,C2-C3-O4-H14 -2°; C1-C2-O5-C6 95°; C2-O5-C6-F7 67°,0.013
3,C2-C3-O4-H14 -180°; C1-C2-O5-C6 180°; C2-O5-C6-F7 61°,0.077
4,C2-C3-O4-H14 -1°; C1-C2-O5-C6 -180°; C2-O5-C6-F7 -61°,0.110